Conformers of O=C(O)/C=C/C=N/C1CC1 (computed, isolated molecules, atoms numbered as in the SMILES, hydrogens last, ±0.004 eV)

conformer: shape | ΔE (eV)
- 1: O1-C2-O3-H11 0°; O1-C2-C4-C5 0°; C4-C5-C6-N7 180°; C6-N7-C8-C9 146° | 0.000
- 2: O1-C2-O3-H11 0°; O1-C2-C4-C5 180°; C4-C5-C6-N7 -180°; C6-N7-C8-C9 -147° | 0.004
- 3: O1-C2-O3-H11 0°; O1-C2-C4-C5 0°; C4-C5-C6-N7 1°; C6-N7-C8-C9 147° | 0.092
- 4: O1-C2-O3-H11 0°; O1-C2-C4-C5 180°; C4-C5-C6-N7 -180°; C6-N7-C8-C9 35° | 0.151
- 5: O1-C2-O3-H11 -180°; O1-C2-C4-C5 0°; C4-C5-C6-N7 -180°; C6-N7-C8-C9 146° | 0.243